Enthalpies of homolysis (calculated, isolated molecules, 298.15 K, ±2 kJ/mol):

**C=CCOC(=O)Cc1ccc(C#N)cc1**

bond: radicals formed | enthalpy of homolysis (kJ/mol)
C-O: allyl radical, [CH2]C=C + N#Cc1ccc(CC([O])=O)cc1 | 314.7
C-C: C=CCO[C]=O + [CH2]c1ccc(C#N)cc1 | 335.4
C-H: C=C[CH]OC(=O)Cc1ccc(C#N)cc1 + hydrogen atom, [H] | 352.3
C-H: C=CCOC(=O)[CH]c1ccc(C#N)cc1 + hydrogen atom, [H] | 355.5
C-C: [CH2]C(=O)OCC=C + N#Cc1cc[c]cc1 | 416.2
C-C: vinyl radical, [CH]=C + [CH2]OC(=O)Cc1ccc(C#N)cc1 | 420.3
C-O: C=CC[O] + N#Cc1ccc(C[C]=O)cc1 | 422.3
C-H: C=[C]COC(=O)Cc1ccc(C#N)cc1 + hydrogen atom, [H] | 456.7
C-H: [CH]=CCOC(=O)Cc1ccc(C#N)cc1 + hydrogen atom, [H] | 470.3
C-H: C=CCOC(=O)Cc1[c]cc(C#N)cc1 + hydrogen atom, [H] | 476.8
C-H: C=CCOC(=O)Cc1c[c]c(C#N)cc1 + hydrogen atom, [H] | 479.4
C-C: C=CCOC(=O)Cc1cc[c]cc1 + [C]#N | 559.7

**CCN(C)C(=O)C[N+](=O)[O-]**

C-N: [CH2]C(=O)N(C)CC + O=[N+][O-] | 229.2
C-C: CCN(C)[C]=O + [CH2][N+](=O)[O-] | 344.2
C-C: methyl radical, [CH3] + [CH2]N(C)C(=O)C[N+](=O)[O-] | 350.0
C-N: CC[N]C(=O)C[N+](=O)[O-] + methyl radical, [CH3] | 374.6
C-N: ethyl radical, [CH2]C + C[N]C(=O)C[N+](=O)[O-] | 380.6
C-H: [CH2]N(CC)C(=O)C[N+](=O)[O-] + hydrogen atom, [H] | 388.4
C-N: CC[N]C + O=[C]C[N+](=O)[O-] | 388.6
C-H: C[CH]N(C)C(=O)C[N+](=O)[O-] + hydrogen atom, [H] | 401.8
C-H: CCN(C)C(=O)[CH][N+](=O)[O-] + hydrogen atom, [H] | 405.5
C-H: [CH2]CN(C)C(=O)C[N+](=O)[O-] + hydrogen atom, [H] | 428.0

**C#CCC(=C)C**

C-H: C#C[CH]C(=C)C + hydrogen atom, [H] | 335.4
C-C: C#C[CH2] + C=[C]C | 365.6
C-H: C#CCC([CH2])=C + hydrogen atom, [H] | 373.3
C-C: C#CC[C]=C + methyl radical, [CH3] | 422.0
C-C: [C]#C + [CH2]C(=C)C | 467.7
C-H: [CH]=C(C)CC#C + hydrogen atom, [H] | 470.7
C-H: [C]#CCC(=C)C + hydrogen atom, [H] | 558.1